**Computed reaction enthalpies from bond strengths (isolated molecules, 298.15 K, bond dissociation enthalpies in kcal/mol, ±0.5 kcal/mol)**

CC(=O)Nc1cscc1S + O → CC(=O)NO + Sc1ccsc1: ΔH 48.0 kcal/mol
  broken: N-C in CC(=O)Nc1cscc1S 115.5, O-H in O 118.6
  formed: N-O in CC(=O)NO 70.3, C-H in Sc1ccsc1 115.8